# Tautomeric equilibria, calculated (isolated molecules, 298.15 K, from a machine-learned potential, ±0.5 kcal/mol)

{"tautomer_a": "N#CC1CCC(=O)C([N+](=O)[O-])C1", "tautomer_b": "N#CC1CC=C(O)C(=[N+]([O-])O)C1", "delta_h_a_to_b_kcal_per_mol": 11.0, "delta_g_a_to_b_kcal_per_mol": 11.1}
{"tautomer_a": "N#CC1CCC(=O)C([N+](=O)[O-])C1", "tautomer_b": "N#CC1CC=C(O)C([N+](=O)[O-])C1", "delta_h_a_to_b_kcal_per_mol": 5.5, "delta_g_a_to_b_kcal_per_mol": 5.8}
{"tautomer_a": "N#CC1CCC(=O)C([N+](=O)[O-])C1", "tautomer_b": "N#CC1CCC(=O)C(=[N+]([O-])O)C1", "delta_h_a_to_b_kcal_per_mol": 1.2, "delta_g_a_to_b_kcal_per_mol": 2.0}
{"tautomer_a": "N#CC1CCC(=O)C([N+](=O)[O-])C1", "tautomer_b": "N#CC1CCC(O)=C([N+](=O)[O-])C1", "delta_h_a_to_b_kcal_per_mol": -2.5, "delta_g_a_to_b_kcal_per_mol": -1.8}
{"tautomer_a": "CSc1cc(C(=O)OCN2CCCCC2)ccc1NN", "tautomer_b": "CSC1=CC(C(=O)OCN2CCCCC2)C=CC1=NN", "delta_h_a_to_b_kcal_per_mol": 27.2, "delta_g_a_to_b_kcal_per_mol": 26.8}
{"tautomer_a": "CSc1cc(C(=O)OCN2CCCCC2)ccc1NN", "tautomer_b": "CSC1=CC(=C(O)OCN2CCCCC2)C=CC1=NN", "delta_h_a_to_b_kcal_per_mol": 33.7, "delta_g_a_to_b_kcal_per_mol": 33.8}
{"tautomer_a": "CSCS(=O)(=O)NCC(=O)O", "tautomer_b": "CSCS(=O)(=O)NC=C(O)O", "delta_h_a_to_b_kcal_per_mol": 22.1, "delta_g_a_to_b_kcal_per_mol": 22.0}
{"tautomer_a": "N#Cc1ccc(C(O)CC=O)cc1", "tautomer_b": "N#Cc1ccc(C(O)C=CO)cc1", "delta_h_a_to_b_kcal_per_mol": 10.0, "delta_g_a_to_b_kcal_per_mol": 9.8}
{"tautomer_a": "CC(=O)NC1CCC(Br)C1", "tautomer_b": "CC(O)=NC1CCC(Br)C1", "delta_h_a_to_b_kcal_per_mol": 13.0, "delta_g_a_to_b_kcal_per_mol": 13.0}
{"tautomer_a": "CC(=O)NC1CCC(Br)C1", "tautomer_b": "C=C(O)NC1CCC(Br)C1", "delta_h_a_to_b_kcal_per_mol": 24.5, "delta_g_a_to_b_kcal_per_mol": 25.5}
{"tautomer_a": "CC(=O)Nc1cccc(C=CCC(C)C)c1", "tautomer_b": "C=C(O)Nc1cccc(C=CCC(C)C)c1", "delta_h_a_to_b_kcal_per_mol": 24.5, "delta_g_a_to_b_kcal_per_mol": 25.2}
{"tautomer_a": "CC(=O)Nc1cccc(C=CCC(C)C)c1", "tautomer_b": "CC(O)=Nc1cccc(C=CCC(C)C)c1", "delta_h_a_to_b_kcal_per_mol": 10.8, "delta_g_a_to_b_kcal_per_mol": 11.3}
{"tautomer_a": "CC(=O)NCC(=O)ON=CF", "tautomer_b": "C=C(O)NC=C(O)ON=CF", "delta_h_a_to_b_kcal_per_mol": 46.0, "delta_g_a_to_b_kcal_per_mol": 46.8}
{"tautomer_a": "CC(=O)NCC(=O)ON=CF", "tautomer_b": "CC(O)=NCC(=O)ON=CF", "delta_h_a_to_b_kcal_per_mol": 13.4, "delta_g_a_to_b_kcal_per_mol": 15.2}
{"tautomer_a": "CC(=O)NCC(=O)ON=CF", "tautomer_b": "CC(O)=NC=C(O)ON=CF", "delta_h_a_to_b_kcal_per_mol": 30.1, "delta_g_a_to_b_kcal_per_mol": 31.2}
{"tautomer_a": "CC(=O)NCC(=O)ON=CF", "tautomer_b": "CC(=O)NC=C(O)ON=CF", "delta_h_a_to_b_kcal_per_mol": 21.7, "delta_g_a_to_b_kcal_per_mol": 21.9}
{"tautomer_a": "O=C(O)Cc1cc(-c2ccco2)n[nH]1", "tautomer_b": "OC(O)=Cc1cc(-c2ccco2)[nH]n1", "delta_h_a_to_b_kcal_per_mol": 13.7, "delta_g_a_to_b_kcal_per_mol": 14.2}
{"tautomer_a": "O=C(O)Cc1cc(-c2ccco2)n[nH]1", "tautomer_b": "O=C(O)C=C1C=C(c2ccco2)NN1", "delta_h_a_to_b_kcal_per_mol": 18.8, "delta_g_a_to_b_kcal_per_mol": 19.4}
{"tautomer_a": "O=C(O)Cc1cc(-c2ccco2)n[nH]1", "tautomer_b": "OC(O)=Cc1cc(-c2ccco2)n[nH]1", "delta_h_a_to_b_kcal_per_mol": 20.6, "delta_g_a_to_b_kcal_per_mol": 20.5}
{"tautomer_a": "O=C(O)Cc1cc(-c2ccco2)n[nH]1", "tautomer_b": "O=C(O)Cc1cc(-c2ccco2)[nH]n1", "delta_h_a_to_b_kcal_per_mol": 0.7, "delta_g_a_to_b_kcal_per_mol": 0.9}